Proton affinities of C=Cc1cccc(NCS(C)(=O)=O)c1, computed (isolated molecules, 298.15 K, from a machine-learned potential, ±2 kJ/mol):

ion formed	atom	proton affinity (kJ/mol)
C=Cc1cccc([NH2+]CS(C)(=O)=O)c1	N	883
C=Cc1cccc(NCS(C)(=O)=[OH+])c1	O	834